Distorted molecules, calculated positions (Å) and forces (eV/Å, ±0.009). Atoms in the order of the SMILES, hydrogens last

**COC(CCO)(COC(F)(F)F)OC**

Energy above the relaxed shape: 1.62 eV

atom x y z Fx Fy Fz
C1 1.49 -2.37 -1.14 -0.74 0.00 0.05
O2 0.93 -1.05 -1.27 0.67 -0.95 -1.56
C3 0.41 -0.37 -0.16 0.22 -3.77 1.66
C4 1.43 -0.28 0.93 2.09 1.40 -0.90
C5 1.03 0.52 2.15 1.26 -0.07 -0.36
O6 1.10 1.91 1.91 2.01 -0.28 1.09
C7 -0.07 0.83 -0.82 -1.23 3.50 0.31
O8 -0.94 1.60 0.07 1.04 -2.28 2.10
C9 -1.76 2.47 -0.38 0.87 0.98 -4.48
F10 -2.45 3.02 0.51 -1.44 1.31 3.01
F11 -1.08 3.45 -1.06 0.02 0.11 0.23
F12 -2.63 2.02 -1.30 -0.24 -0.82 -0.36
O13 -0.54 -1.18 0.49 -3.20 0.01 -2.81
C14 -1.77 -1.49 -0.49 -1.51 2.41 8.20
H15 2.48 -2.33 -0.70 0.41 0.05 -0.20
H16 0.89 -3.01 -0.49 -0.15 0.27 -0.06
H17 1.50 -2.87 -2.15 0.09 0.88 0.77
H18 1.70 -1.30 1.14 -0.14 -0.15 0.43
H19 2.37 0.18 0.48 -0.98 -0.32 0.63
H20 1.82 0.28 2.89 -0.72 0.24 0.12
H21 0.05 0.24 2.47 -0.45 -0.31 0.51
H22 0.33 2.20 1.51 -1.77 0.42 -0.85
H23 -0.69 0.61 -1.66 0.19 -0.27 -0.89
H24 0.76 1.52 -0.99 0.04 -0.35 -0.71
H25 -2.43 -2.14 0.16 1.15 0.36 -1.13
H26 -2.38 -0.58 -0.60 0.60 -0.05 -0.09
H27 -1.48 -1.84 -1.34 1.91 -2.32 -4.72

**C=C[C@H](OC/C=C/CC(C)=O)[S@@](C)=O**

Energy above the relaxed shape: 0.46 eV

atom x y z Fx Fy Fz
C1 -1.32 -0.13 2.57 -0.01 -0.04 0.06
C2 -0.57 0.91 2.21 0.25 -0.27 0.20
C3 -0.34 1.29 0.79 0.28 -0.29 0.57
O4 0.96 1.78 0.62 -0.34 0.03 0.04
C5 1.53 1.51 -0.68 0.01 0.07 -0.13
C6 1.74 0.05 -0.86 0.00 -0.02 0.04
C7 0.98 -0.69 -1.66 -0.01 0.02 -0.01
C8 1.03 -2.18 -1.72 -0.02 0.00 -0.01
C9 -0.18 -2.82 -1.05 0.00 -0.01 -0.01
C10 -0.30 -4.32 -1.17 0.02 -0.02 0.01
O11 -1.00 -2.16 -0.44 0.00 0.02 0.02
S12 -1.63 2.50 0.39 1.32 1.45 -5.08
C13 -1.05 3.86 1.34 0.00 0.08 0.81
O14 -1.22 2.96 -1.12 -1.35 -1.18 3.47
H15 -1.76 -0.77 1.82 0.01 -0.01 0.00
H16 -1.49 -0.36 3.61 -0.01 0.01 -0.03
H17 -0.09 1.55 2.95 0.00 0.01 0.00
H18 -0.55 0.44 0.13 -0.09 0.09 -0.04
H19 0.88 1.92 -1.45 -0.03 0.01 0.04
H20 2.47 2.06 -0.68 -0.01 -0.02 0.02
H21 2.48 -0.43 -0.22 0.00 -0.01 0.00
H22 0.21 -0.20 -2.25 0.00 0.01 0.01
H23 1.92 -2.57 -1.22 0.01 -0.01 0.01
H24 1.07 -2.55 -2.75 0.00 0.00 0.02
H25 0.62 -4.79 -0.83 -0.01 0.00 -0.01
H26 -1.14 -4.67 -0.59 0.01 0.01 0.00
H27 -0.43 -4.59 -2.21 0.00 0.01 0.00
H28 -1.28 3.61 2.37 0.12 0.30 0.21
H29 -1.61 4.74 1.03 -0.06 -0.11 -0.07
H30 0.02 4.01 1.19 -0.06 -0.13 -0.11

**C#C/C=C/C=C\C=C\Cc1ccccc1**

Energy above the relaxed shape: 11.63 eV

atom x y z Fx Fy Fz
C1 -2.97 -0.17 -4.51 -16.48 7.54 -3.65
C2 -2.02 -0.62 -4.20 18.26 -7.85 3.26
C3 -0.49 -1.12 -3.94 -15.50 14.28 15.06
C4 -0.25 -0.92 -2.58 10.46 -10.00 -16.10
C5 1.27 -1.41 -2.50 -1.25 -2.10 0.92
C6 1.85 -1.46 -1.29 1.11 1.48 1.66
C7 1.43 -0.71 0.00 2.27 -3.61 -5.19
C8 2.23 -0.72 1.02 0.15 0.96 1.94
C9 1.71 0.05 2.24 6.47 -4.96 3.34
C10 0.47 0.65 2.36 -0.61 3.38 -3.01
C11 0.45 2.00 1.87 -12.63 -3.95 3.55
C12 -0.97 2.52 1.83 5.82 -4.44 1.01
C13 -2.08 1.69 2.22 -1.62 18.56 -7.00
C14 -1.97 0.59 2.63 1.56 -14.58 3.74
C15 -0.69 -0.01 2.46 -1.78 -5.22 4.73
H16 -3.99 0.29 -4.54 1.79 -0.83 -0.31
H17 -0.12 -1.66 -4.46 8.59 -11.66 -11.62
H18 -0.47 -0.45 -1.89 -5.16 8.03 11.09
H19 1.81 -2.15 -3.28 -1.73 2.24 1.26
H20 2.87 -1.85 -1.25 -0.22 -0.18 0.14
H21 0.48 -0.37 -0.12 -2.45 1.64 0.69
H22 3.21 -1.32 1.02 -1.46 1.27 0.18
H23 1.86 -0.79 3.05 -0.71 1.14 -0.93
H24 2.53 0.69 2.65 -0.39 0.21 -0.67
H25 1.23 2.43 1.59 6.76 4.24 -2.43
H26 -0.93 3.42 1.40 -1.29 3.30 -1.28
H27 -2.93 2.37 1.90 -0.07 -1.69 1.36
H28 -2.83 -0.01 2.91 0.23 -0.18 0.02
H29 -0.61 -1.16 2.95 -0.10 2.97 -1.76

**Oc1cc(-c2ccc(C(F)(F)F)cc2)[nH]n1**

Energy above the relaxed shape: 1.37 eV

atom x y z Fx Fy Fz
O1 -0.80 -4.22 -2.86 2.34 1.05 -1.21
C2 -0.29 -3.02 -2.38 0.86 -1.59 -1.22
C3 -0.82 -2.34 -1.31 -1.25 0.41 1.48
C4 -0.01 -1.27 -1.10 2.36 1.80 -0.60
C5 0.04 -0.11 -0.13 -0.57 -0.94 -1.52
C6 1.23 0.53 0.24 1.32 -5.22 -2.36
C7 1.18 1.42 1.20 4.20 3.98 1.94
C8 0.03 1.96 1.66 -3.40 0.77 0.73
C9 -0.03 3.11 2.63 1.09 -1.18 0.56
F10 -0.01 2.60 3.90 0.54 0.69 -0.58
F11 -1.12 3.81 2.56 -0.87 0.51 -0.34
F12 1.01 3.95 2.44 -0.21 -0.36 0.58
C13 -1.21 1.41 1.27 3.86 -0.64 -0.88
C14 -1.17 0.38 0.37 -2.51 -2.08 -1.41
N15 0.98 -1.40 -2.09 0.90 2.86 1.60
N16 0.86 -2.45 -2.84 -2.05 -2.26 -0.83
H17 -0.13 -4.46 -3.58 -1.44 0.22 1.30
H18 -1.66 -2.59 -0.67 0.07 -0.18 -0.37
H19 2.21 -0.01 -0.06 -1.72 1.45 0.43
H20 2.17 1.91 1.52 -1.69 -0.88 -0.30
H21 -2.10 1.74 1.60 -2.90 1.41 1.28
H22 -2.18 -0.12 -0.02 2.39 1.18 0.96
H23 1.73 -0.71 -2.37 -1.32 -0.98 0.78

**CC(C)/C=C\[C@H]1C[C@H]1C(C)(C)C**

Energy above the relaxed shape: 1.25 eV

atom x y z Fx Fy Fz
C1 3.41 -1.74 0.74 0.03 2.64 4.18
C2 2.09 -1.65 0.13 -3.30 1.52 2.59
C3 1.76 -2.85 -0.70 1.40 0.95 -0.56
C4 1.97 -0.35 -0.62 0.17 0.26 -0.89
C5 1.33 0.80 -0.35 -1.09 -0.96 1.60
C6 0.50 0.91 0.92 0.89 1.86 -1.58
C7 -0.20 2.29 1.22 0.93 -0.42 -1.13
C8 -0.96 1.00 1.00 -1.95 0.96 -0.26
C9 -1.98 0.85 -0.17 0.28 -1.94 1.44
C10 -2.04 -0.67 -0.46 0.10 0.86 -1.25
C11 -3.36 1.30 0.28 1.00 0.65 0.74
C12 -1.64 1.54 -1.41 1.40 1.65 -2.35
H13 4.16 -1.73 0.08 2.89 -0.21 -2.76
H14 3.72 -0.90 1.51 -1.08 -0.87 -1.60
H15 3.52 -2.55 1.39 0.05 -2.04 0.71
H16 1.32 -1.59 0.99 1.05 -0.17 -1.25
H17 2.55 -2.85 -1.46 -0.25 -0.49 -0.47
H18 1.78 -3.77 -0.17 0.05 -0.65 0.59
H19 0.81 -2.70 -1.14 -1.14 -0.11 -0.80
H20 2.53 -0.33 -1.53 0.50 -0.10 -0.65
H21 1.35 1.65 -1.03 0.13 -0.28 0.15
H22 0.93 0.42 1.75 0.52 -0.41 0.82
H23 -0.10 3.02 0.37 -0.29 -0.97 1.08
H24 -0.09 2.71 2.21 -0.13 -0.05 0.03
H25 -1.35 0.59 1.94 -0.05 0.05 -0.44
H26 -2.82 -0.83 -1.24 0.53 -0.29 0.52
H27 -1.06 -1.04 -0.80 -0.19 0.17 -0.25
H28 -2.24 -1.22 0.42 -0.62 -0.58 0.92
H29 -3.34 2.36 0.50 0.01 0.12 0.36
H30 -4.10 1.18 -0.46 -0.75 -0.42 -1.13
H31 -3.65 0.74 1.14 -0.31 -0.13 0.68
H32 -1.51 2.62 -1.30 -0.44 -0.15 0.24
H33 -2.40 1.39 -2.19 0.11 -0.03 0.38
H34 -0.67 1.26 -1.87 -0.46 -0.40 0.34

**CC#CCC(=O)SCC=O**

Energy above the relaxed shape: 1.20 eV

atom x y z Fx Fy Fz
C1 2.14 -2.24 1.93 0.00 -0.01 0.01
C2 0.95 -1.42 1.81 0.03 -0.01 -0.01
C3 -0.04 -0.74 1.72 -0.12 0.22 -0.12
C4 -1.22 0.11 1.56 0.41 0.99 -0.25
C5 -1.08 1.06 0.27 -5.26 -18.58 1.14
O6 -0.78 2.08 0.25 4.78 16.73 -0.40
S7 -1.52 -0.01 -1.18 0.22 0.62 0.06
C8 -1.17 1.26 -2.42 -0.04 -0.19 -0.22
C9 0.31 1.28 -2.74 -0.14 0.02 -0.05
O10 0.74 1.18 -3.86 0.07 -0.01 -0.02
H11 1.88 -3.27 2.15 0.00 0.00 0.00
H12 2.72 -2.22 1.01 0.00 0.00 0.00
H13 2.78 -1.88 2.74 0.00 0.00 -0.01
H14 -2.13 -0.50 1.52 0.01 0.20 -0.30
H15 -1.31 0.82 2.38 -0.02 -0.11 0.25
H16 -1.74 1.04 -3.31 0.04 0.12 -0.03
H17 -1.46 2.22 -1.99 -0.02 0.05 -0.06
H18 0.98 1.37 -1.86 0.03 -0.01 0.00